## Conformers of C=C[C@@H]1CNCN[C@@H]1N(C)C (calculated, isolated molecules, atoms numbered as in the SMILES, hydrogens last, ±0.4 kJ/mol)

conformer  shape                                                                      ΔE (kJ/mol)
1          C1-C2-C3-C4 -14°; N7-C8-N9-C10 -178°; C2 on C3 axial; N9 on C8 equatorial  0.0
2          C1-C2-C3-C4 133°; N7-C8-N9-C10 -172°; C2 on C3 axial; N9 on C8 equatorial  2.4
3          C1-C2-C3-C4 -109°; N7-C8-N9-C10 61°; C2 on C3 axial; N9 on C8 equatorial   3.4
4          C1-C2-C3-C4 142°; N7-C8-N9-C10 65°; C2 on C3 axial; N9 on C8 equatorial    8.8
5          C1-C2-C3-C4 -112°; N7-C8-N9-C10 -49°; C2 on C3 axial; N9 on C8 equatorial  11.9